Computed conformers (gas phase, atoms numbered as in the SMILES, hydrogens last, machine-learned potential, ±0.1 kcal/mol)

Nc1ccc(/C=C\Cc2ccc(F)cc2)cc1:

conformer: shape, relative energy (kcal/mol)
1: H18-N1-C2-C3 -157°; C4-C5-C6-C7 35°; C6-C7-C8-C9 -105°; C7-C8-C9-C10 -154°, 0.00
2: H18-N1-C2-C3 -156°; C4-C5-C6-C7 -143°; C6-C7-C8-C9 134°; C7-C8-C9-C10 -64°, 0.47
3: H18-N1-C2-C3 27°; C4-C5-C6-C7 -39°; C6-C7-C8-C9 -134°; C7-C8-C9-C10 -115°, 0.49
4: H18-N1-C2-C3 -156°; C4-C5-C6-C7 -43°; C6-C7-C8-C9 -130°; C7-C8-C9-C10 -111°, 0.51
5: H18-N1-C2-C3 157°; C4-C5-C6-C7 -39°; C6-C7-C8-C9 -131°; C7-C8-C9-C10 76°, 0.56

Nc1ccc(C/C=C/C(=O)O)cc1:

1: H14-N1-C2-C3 -156°; C4-C5-C6-C7 -89°; C5-C6-C7-C8 0°; C7-C8-C9-O10 0°; C8-C9-O11-H22 -180°, 0.00
2: H14-N1-C2-C3 27°; C4-C5-C6-C7 -89°; C5-C6-C7-C8 0°; C7-C8-C9-O10 -180°; C8-C9-O11-H22 180°, 0.28
3: H14-N1-C2-C3 27°; C4-C5-C6-C7 -118°; C5-C6-C7-C8 -119°; C7-C8-C9-O10 0°; C8-C9-O11-H22 -180°, 0.44
4: H14-N1-C2-C3 28°; C4-C5-C6-C7 -81°; C5-C6-C7-C8 118°; C7-C8-C9-O10 179°; C8-C9-O11-H22 180°, 0.73

Nc1ccc(C/C=C/C2CC2)cc1:

1: H14-N1-C2-C3 27°; C4-C5-C6-C7 88°; C5-C6-C7-C8 0°; C7-C8-C9-C10 -145°, 0.00
2: H14-N1-C2-C3 156°; C4-C5-C6-C7 -118°; C5-C6-C7-C8 -117°; C7-C8-C9-C10 -144°, 0.24
3: H14-N1-C2-C3 -155°; C4-C5-C6-C7 -48°; C5-C6-C7-C8 119°; C7-C8-C9-C10 94°, 1.19
4: H14-N1-C2-C3 -155°; C4-C5-C6-C7 -88°; C5-C6-C7-C8 1°; C7-C8-C9-C10 -22°, 1.30
5: H14-N1-C2-C3 27°; C4-C5-C6-C7 83°; C5-C6-C7-C8 2°; C7-C8-C9-C10 -22°, 1.32

Nc1ccc(C/C=C\C2CC2)cc1:

1: H14-N1-C2-C3 -28°; C4-C5-C6-C7 -127°; C5-C6-C7-C8 -106°; C7-C8-C9-C10 -146°, 0.00
2: H14-N1-C2-C3 -28°; C4-C5-C6-C7 -114°; C5-C6-C7-C8 -116°; C7-C8-C9-C10 -58°, 1.95
3: H14-N1-C2-C3 28°; C4-C5-C6-C7 -48°; C5-C6-C7-C8 115°; C7-C8-C9-C10 63°, 1.96
4: H14-N1-C2-C3 28°; C4-C5-C6-C7 78°; C5-C6-C7-C8 -125°; C7-C8-C9-C10 -122°, 2.04
5: H14-N1-C2-C3 28°; C4-C5-C6-C7 -77°; C5-C6-C7-C8 -110°; C7-C8-C9-C10 -153°, 2.41

Nc1ccc(C/C=C\C2CCC2)cc1:

1: H15-N1-C2-C3 -155°; C4-C5-C6-C7 -122°; C5-C6-C7-C8 -107°; C7-C8-C9-C10 124°, 0.00
2: H15-N1-C2-C3 155°; C4-C5-C6-C7 120°; C5-C6-C7-C8 109°; C7-C8-C9-C10 130°, 0.01
3: H15-N1-C2-C3 -157°; C4-C5-C6-C7 -132°; C5-C6-C7-C8 -109°; C7-C8-C9-C10 127°, 0.02
4: H15-N1-C2-C3 -156°; C4-C5-C6-C7 -129°; C5-C6-C7-C8 -101°; C7-C8-C9-C10 123°, 0.02
5: H15-N1-C2-C3 -28°; C4-C5-C6-C7 -48°; C5-C6-C7-C8 -60°; C7-C8-C9-C10 104°, 0.60

Nc1ccc(C/C=C/CCO)cc1:

1: H14-N1-C2-C3 -27°; C4-C5-C6-C7 -113°; C5-C6-C7-C8 -113°; C7-C8-C9-C10 -102°; C8-C9-C10-O11 64°, 0.00
2: H14-N1-C2-C3 -156°; C4-C5-C6-C7 -91°; C5-C6-C7-C8 -4°; C7-C8-C9-C10 -111°; C8-C9-C10-O11 62°, 0.11
3: H14-N1-C2-C3 -27°; C4-C5-C6-C7 102°; C5-C6-C7-C8 116°; C7-C8-C9-C10 -109°; C8-C9-C10-O11 63°, 0.51
4: H14-N1-C2-C3 28°; C4-C5-C6-C7 -61°; C5-C6-C7-C8 119°; C7-C8-C9-C10 18°; C8-C9-C10-O11 64°, 1.33
5: H14-N1-C2-C3 -27°; C4-C5-C6-C7 -90°; C5-C6-C7-C8 1°; C7-C8-C9-C10 114°; C8-C9-C10-O11 177°, 1.73